**Calculated isomers (isolated molecules, 298.15 K, machine-learned potential, ±0.011 eV)**

**C11H17N3O4S**

| isomer | relative enthalpy (eV) |
| --- | --- |
| C[C@]1(N)C[C@H](C(=O)C(=O)N[C@@H]2NCCS2)[C@@H](C=O)O1 | 0.000 |
| C[C@]1(N)C[C@H](C(=O)C(=O)N[C@H]2NCCS2)[C@H](C=O)O1 | 0.006 |
| C[C@]1(N)C[C@H](C(=O)C(=O)N[C@H]2NCCS2)[C@@H](C=O)O1 | 0.012 |
| C[C@]1(N)C[C@H](C(=O)C(=O)N[C@@H]2NCCS2)[C@H](C=O)O1 | 0.039 |

**C10H17NO2**

| isomer | relative enthalpy (eV) |
| --- | --- |
| N[C@H]1C[C@H]2CCCCO[C@H]2[C@@H]1C=O | 0.000 |
| N[C@H]1C[C@H]2CCCCO[C@@H]2[C@H]1C=O | 0.104 |
| N[C@H]1C[C@H]2CCCCO[C@H]2[C@H]1C=O | 0.107 |
| N[C@H]1C[C@@H]2CCCCO[C@H]2[C@H]1C=O | 0.189 |